**Computed bond dissociation enthalpies (gas phase, 298.15 K, some bonds left out, machine-learned potential, ±0.4 kcal/mol)**

C#CCCC(O)O:

| bond | radicals formed | bond dissociation enthalpy (kcal/mol) |
| --- | --- | --- |
| C-H | [C]#CCCC(O)O + [H] (hydrogen atom) | 133.4 |
| C-C | [C]#C + [CH2]CC(O)O | 125.4 |
| O-H | C#CCCC([O])O + [H] (hydrogen atom) | 105.8 |
| C-H | C#CC[CH]C(O)O + [H] (hydrogen atom) | 101.7 |
| C-O | C#CCC[CH]O + [OH] (hydroxyl radical) | 99.5 |
| C-H | C#CCC[C](O)O + [H] (hydrogen atom) | 96.2 |
| C-C | C#CC[CH2] + O[CH]O | 92.8 |
| C-H | C#C[CH]CC(O)O + [H] (hydrogen atom) | 89.2 |
| C-C | C#C[CH2] + [CH2]C(O)O | 80.6 |

CN(C)C(=O)CBr:

| bond | radicals formed | bond dissociation enthalpy (kcal/mol) |
| --- | --- | --- |
| C-H | CN(C)C(=O)[CH]Br + [H] (hydrogen atom) | 95.6 |
| C-H | [CH2]N(C)C(=O)CBr + [H] (hydrogen atom) | 92.6 |
| C-N | C[N]C + O=[C]CBr | 90.0 |
| C-N | [CH3] (methyl radical) + C[N]C(=O)CBr | 88.6 |
| C-C | CN(C)[C]=O + [CH2]Br | 82.6 |
| C-Br | [CH2]C(=O)N(C)C + [Br] (bromine atom) | 65.5 |

C[Si](C)(C)C=CC=N:

| bond | radicals formed | bond dissociation enthalpy (kcal/mol) |
| --- | --- | --- |
| C-H | C[Si](C)(C)[C]=CC=N + [H] (hydrogen atom) | 102.1 |
| C-Si | C[Si](C)C + [CH]=CC=N | 101.9 |
| C-H | [CH2][Si](C)(C)C=CC=N + [H] (hydrogen atom) | 101.5 |
| C-H | C[Si](C)(C)C=[C]C=N + [H] (hydrogen atom) | 100.5 |
| C-C | [CH]=C[Si](C)(C)C + [CH]=N | 99.3 |
| C-H | C[Si](C)(C)C=C[C]=N + [H] (hydrogen atom) | 96.8 |
| N-H | C[Si](C)(C)C=CC=[N] + [H] (hydrogen atom) | 89.9 |
| C-Si | [CH3] (methyl radical) + C[Si](C)C=CC=N | 89.6 |

O=C(O)C1NC1O:

| bond | radicals formed | bond dissociation enthalpy (kcal/mol) |
| --- | --- | --- |
| O-H | [O]C(=O)C1NC1O + [H] (hydrogen atom) | 111.5 |
| C-O | O=[C]C1NC1O + [OH] (hydroxyl radical) | 110.6 |
| C-H | O=C(O)C1N[C]1O + [H] (hydrogen atom) | 105.8 |
| C-O | O=C(O)C1[CH]N1 + [OH] (hydroxyl radical) | 104.6 |
| C-H | O=C(O)[C]1NC1O + [H] (hydrogen atom) | 103.7 |
| C-C | O=[C]O + OC1[CH]N1 | 99.6 |
| N-H | O=C(O)C1[N]C1O + [H] (hydrogen atom) | 99.3 |

N#CC1CC1O:

| bond | radicals formed | bond dissociation enthalpy (kcal/mol) |
| --- | --- | --- |
| C-C | [C]#N + OC1[CH]C1 | 129.9 |
| C-H | N#CC1[CH]C1O + [H] (hydrogen atom) | 110.4 |
| C-H | N#C[C]1CC1O + [H] (hydrogen atom) | 104.0 |
| C-O | N#CC1[CH]C1 + [OH] (hydroxyl radical) | 103.5 |
| C-H | N#CC1C[C]1O + [H] (hydrogen atom) | 103.3 |

CC(C)C1CC1 (isopropylcyclopropane):

| bond | radicals formed | bond dissociation enthalpy (kcal/mol) |
| --- | --- | --- |
| C-H | CC(C)C1[CH]C1 + [H] (hydrogen atom) | 108.7 |
| C-H | CC(C)[C]1CC1 + [H] (hydrogen atom) | 106.4 |
| C-H | [CH2]C(C)C1CC1 + [H] (hydrogen atom) | 101.7 |
| C-C | C[CH]C (isopropyl radical) + [CH]1CC1 | 97.2 |
| C-H | C[C](C)C1CC1 + [H] (hydrogen atom) | 96.0 |
| C-C | [CH3] (methyl radical) + C[CH]C1CC1 | 86.9 |